# Effects of one substituent (computed, gas phase, 298.15 K, ±0.03 eV)

## Addition of bromine to the C=C bond with BrBr

substituent: molecule | product | reaction enthalpy (eV)
H: CS(=O)(=O)C1C=CCC1 | CS(=O)(=O)C1CCC(Br)C1Br | -1.097
fluoromethyl: CS(=O)(=O)C1CCC=C1CF | CS(=O)(=O)C1CCC(Br)C1(Br)CF | -0.982
4-aminophenyl: CS(=O)(=O)C1CCC=C1c1ccc(N)cc1 | CS(=O)(=O)C1CCC(Br)C1(Br)c1ccc(N)cc1 | -0.910
trifluoromethyl: CS(=O)(=O)C1CCC=C1C(F)(F)F | CS(=O)(=O)C1CCC(Br)C1(Br)C(F)(F)F | -0.735
cyano: CS(=O)(=O)C1CCC=C1C#N | CS(=O)(=O)C1CCC(Br)C1(Br)C#N | -0.684

## Bond dissociation enthalpy

substituent: molecule | product | bond dissociation enthalpy (eV)
amino: Nc1cccc(C(=O)OCCc2ccccc2)c1 | Nc1cccc(C(=O)O[CH]Cc2ccccc2)c1 + [H] | 4.253
hydroxy: O=C(OCCc1ccccc1)c1cccc(O)c1 | O=C(O[CH]Cc1ccccc1)c1cccc(O)c1 + [H] | 4.259
methyl: Cc1cccc(C(=O)OCCc2ccccc2)c1 | Cc1cccc(C(=O)O[CH]Cc2ccccc2)c1 + [H] | 4.265
chloro: O=C(OCCc1ccccc1)c1cccc(Cl)c1 | O=C(O[CH]Cc1ccccc1)c1cccc(Cl)c1 + [H] | 4.270
fluoro: O=C(OCCc1ccccc1)c1cccc(F)c1 | O=C(O[CH]Cc1ccccc1)c1cccc(F)c1 + [H] | 4.271

H: COCC1C=CC1 | COCC1[CH]C=C1 + [H] | 3.952
amino: COCC1C=C(N)C1 | COCC1[CH]C(N)=C1 + [H] | 3.989
bromo: COCC1C=C(Br)C1 | COCC1[CH]C(Br)=C1 + [H] | 4.016
difluoromethyl: COCC1C=C(C(F)F)C1 | COCC1[CH]C(C(F)F)=C1 + [H] | 4.039
cyano: COCC1C=C(C#N)C1 | COCC1[CH]C(C#N)=C1 + [H] | 4.040